Calculated geometry of CCC[P@](c1noc(C)n1)[C@@H](C)[C@@](C)(O)COCC, C13H25N2O3P (gas phase, Å, at the energy minimum)

44
CCC[P@](c1noc(C)n1)[C@@H](C)[C@@](C)(O)COCC C13H25N2O3P
C -1.839 3.158 -2.939
C -1.462 1.869 -2.222
C -1.294 2.087 -0.721
P -0.893 0.517 0.147
C -0.816 1.128 1.858
N -1.330 2.248 2.283
O -1.098 2.210 3.678
C -0.460 1.067 3.923
C -0.067 0.773 5.320
N -0.259 0.350 2.862
C 0.935 0.337 -0.210
C 1.804 1.447 0.376
C 1.489 -1.075 0.109
C 2.821 -1.287 -0.592
O 1.746 -1.262 1.493
C 0.512 -2.164 -0.332
O 0.155 -1.943 -1.681
C -0.984 -2.683 -2.085
C -0.731 -4.177 -2.160
H -2.778 3.555 -2.552
H -1.072 3.920 -2.796
H -1.956 2.996 -4.010
H -0.538 1.472 -2.648
H -2.228 1.110 -2.393
H -0.545 2.856 -0.522
H -2.231 2.443 -0.288
H -0.933 0.841 5.974
H 0.355 -0.224 5.369
H 0.672 1.497 5.659
H 0.937 0.410 -1.301
H 2.778 1.476 -0.110
H 1.969 1.288 1.440
H 1.345 2.426 0.244
H 2.693 -1.245 -1.672
H 3.548 -0.541 -0.280
H 3.209 -2.268 -0.321
H 1.008 -0.915 2.017
H 0.997 -3.135 -0.196
H -0.381 -2.135 0.303
H -1.813 -2.466 -1.403
H -1.245 -2.295 -3.069
H -0.542 -4.601 -1.176
H -1.604 -4.679 -2.577
H 0.126 -4.385 -2.799

Rotational constants (GHz): 0.385, 0.249, 0.189